Geometry, computed (isolated molecules, Å, at the energy minimum)

38
C14H21NO2
C -0.6507 2.9035 -1.6368
H -0.6120 6.1155 -1.2108
C -0.2761 -0.3945 2.4962
O -1.0628 4.1659 -1.3512
C -0.0079 0.2243 -2.1877
H 1.4251 -3.0084 1.0077
H 0.8918 -0.3334 -0.1205
H 1.2186 -1.3032 -3.0607
C 1.2053 -1.9616 1.2134
H -1.0692 -0.3175 3.2408
H 0.7338 5.0366 -0.7845
C 0.0423 -1.8599 2.2089
O 0.5977 -3.2630 -1.2084
H 0.5998 0.1300 2.8836
H 1.9524 0.9737 -2.6041
H 0.2784 5.2643 -2.4917
H -0.6193 0.1224 1.5981
C -1.3012 0.5901 -1.7940
N 0.9407 -1.3354 -0.0630
C 0.9457 1.2282 -2.2972
H 1.3747 -2.0787 3.9102
H -0.9864 -3.6033 1.4286
H 2.0945 -1.5024 1.6521
H 0.7066 -3.6029 3.3148
H -2.6240 2.1912 -1.2284
H -0.3060 -2.4985 4.2480
C -1.6244 1.9069 -1.5242
H -2.0635 -0.1734 -1.7006
C 0.4820 -2.5509 3.4960
C -0.0999 5.1952 -1.4705
H -1.5189 -2.0823 0.7179
C 0.6271 -2.0446 -1.1734
C 0.3363 -1.2183 -2.4243
C 0.6407 2.5639 -2.0248
C -1.1927 -2.5552 1.6446
H -0.4723 -1.7364 -2.9377
H 1.4096 3.3137 -2.1251
H -2.0157 -2.5018 2.3587

Structure: COc1ccc(CC(=O)NCC(C)(C)C)cc1